Calculated conformers of C[C@@H](Sc1cnc(OCCS(N)(=O)=O)cn1)c1cnccn1 (isolated molecules, atoms numbered as in the SMILES, hydrogens last, machine-learned potential, ±0.1 kcal/mol):

conformer: shape | relative energy (kcal/mol)
- 1: C1-C2-S3-C4 83°; C2-S3-C4-C5 -84°; N6-C7-O8-C9 2°; C7-O8-C9-C10 107°; O8-C9-C10-S11 -69°; hydrogen bond N12-H···N6 2.28 Å | 0.00
- 2: C1-C2-S3-C4 -172°; C2-S3-C4-C5 -156°; N6-C7-O8-C9 -3°; C7-O8-C9-C10 78°; O8-C9-C10-S11 169° | 0.60
- 3: C1-C2-S3-C4 -172°; C2-S3-C4-C5 -154°; N6-C7-O8-C9 -1°; C7-O8-C9-C10 -179°; O8-C9-C10-S11 180° | 0.97
- 4: C1-C2-S3-C4 -175°; C2-S3-C4-C5 -166°; N6-C7-O8-C9 5°; C7-O8-C9-C10 -80°; O8-C9-C10-S11 -170° | 1.37
- 5: C1-C2-S3-C4 -76°; C2-S3-C4-C5 172°; N6-C7-O8-C9 3°; C7-O8-C9-C10 -79°; O8-C9-C10-S11 -169° | 1.59